Tautomeric equilibria (computed, gas phase, 298.15 K, ±2 kJ/mol):

tautomer A: tautomer B | ΔH (A to B) (kJ/mol) | ΔG (A to B) (kJ/mol) | B at equilibrium (%)
CCCNC(=O)C(N)C(C)=O: C=C(O)C(N)=C(O)NCCC | 128 | 132 | <1
CCCNC(=O)C(N)C(C)=O: CCCN=C(O)C(=N)C(C)O | 77 | 82 | <1
CCCNC(=O)C(N)C(C)=O: CCCN=C(O)C(N)C(C)=O | 59 | 61 | <1
CCCNC(=O)C(N)C(C)=O: CCCNC(=O)C(N)=C(C)O | 3 | 5 | 11
CC(=O)NC1CN(CN)CCO1: C=C(O)NC1CN(CN)CCO1 | 103 | 110 | <1
CC(=O)NC1CN(CN)CCO1: CC(O)=NC1CN(CN)CCO1 | 40 | 46 | <1
COc1cc(OC(C)=O)nc(-c2ccccc2)c1: C=C(O)Oc1cc(OC)cc(-c2ccccc2)n1 | 82 | 86 | <1